Calculated bonds broken and formed (isolated molecules, 298.15 K, bond dissociation enthalpies in kJ/mol, ±1.9 kJ/mol)

CC(Br)C1CO1 + OO → CC(O)Br + OC1CO1; broken C-C in CC(Br)C1CO1 399, O-O in OO 210; formed C-O in CC(O)Br 405, C-O in OC1CO1 442; ΔH 609 - 847 = -238 kJ/mol